## Computed electron affinities of radicals (gas phase, 298.15 K, ±2 kJ/mol)

radical	anion	electron affinity (kJ/mol)
FC(F)(F)c1ccc([S])o1	FC(F)(F)c1ccc([S-])o1	262